# Tautomers, calculated (gas phase, 298.15 K, machine-learned potential, ±0.02 eV)

tautomer A: tautomer B; ΔH (A to B) (eV); ΔG (A to B) (eV); B at equilibrium (%)
- COc1cnc(C(C)=O)cn1: C=C(O)c1cnc(OC)cn1; 0.417; 0.448; <1